Molecules relaxed and distorted: calculated positions (Å); atoms in the order of the SMILES, hydrogens last

**Cc1ccc([C@@H]2C(=O)OC[C@H]2[SiH3])cc1**

412.3 kJ/mol higher:
atom x y z
C1 -2.842 1.835 2.818
C2 -1.697 1.191 1.899
C3 -1.238 -0.011 2.180
C4 -0.360 -0.580 1.376
C5 0.242 0.131 0.362
C6 1.355 -0.610 -0.580
C7 2.571 0.238 -0.581
O8 3.110 0.941 0.067
O9 3.149 0.095 -1.842
C10 2.325 -0.869 -2.678
C11 0.958 -0.869 -1.909
Si12 -0.179 -2.423 -2.205
C13 -0.070 1.411 0.293
C14 -1.158 1.907 0.927
H15 -2.395 2.476 3.658
H16 -3.301 2.716 2.295
H17 -3.548 1.038 3.263
H18 -1.863 -0.544 3.108
H19 -0.012 -1.635 1.664
H20 1.590 -1.461 -0.044
H21 2.699 -1.766 -2.506
H22 2.176 -0.514 -3.580
H23 0.344 0.022 -2.269
H24 0.512 -3.389 -1.425
H25 -0.459 -2.591 -3.603
H26 -1.466 -2.106 -1.352
H27 0.352 1.956 -0.472
H28 -1.407 3.075 0.797

Relaxed:
atom x y z
C1 -2.793 1.888 2.869
C2 -1.735 1.258 2.008
C3 -1.332 -0.058 2.214
C4 -0.329 -0.629 1.437
C5 0.294 0.101 0.431
C6 1.340 -0.530 -0.438
C7 2.606 0.308 -0.609
O8 3.130 1.025 0.188
O9 3.103 0.120 -1.857
C10 2.283 -0.809 -2.587
C11 0.924 -0.791 -1.896
Si12 -0.122 -2.326 -2.148
C13 -0.105 1.421 0.222
C14 -1.105 1.988 0.998
H15 -2.344 2.386 3.730
H16 -3.358 2.633 2.314
H17 -3.488 1.140 3.245
H18 -1.805 -0.646 2.991
H19 -0.029 -1.654 1.619
H20 1.671 -1.468 0.024
H21 2.760 -1.790 -2.540
H22 2.251 -0.476 -3.621
H23 0.367 0.085 -2.244
H24 0.614 -3.480 -1.593
H25 -0.359 -2.548 -3.588
H26 -1.414 -2.181 -1.452
H27 0.376 2.016 -0.544
H28 -1.400 3.014 0.823

**COc1ccc(C2C=C2)cc1**

Relaxed:
atom x y z
C1 -1.079 0.667 3.622
O2 -0.405 1.365 2.595
C3 -0.233 0.707 1.416
C4 0.430 1.418 0.413
C5 0.653 0.837 -0.821
C6 0.224 -0.467 -1.095
C7 0.454 -1.111 -2.419
C8 0.493 -0.299 -3.688
C9 1.638 -0.740 -3.274
C10 -0.432 -1.160 -0.087
C11 -0.666 -0.590 1.166
H12 -2.094 0.404 3.320
H13 -0.540 -0.239 3.905
H14 -1.118 1.343 4.470
H15 0.759 2.425 0.627
H16 1.167 1.402 -1.587
H17 0.081 -2.131 -2.473
H18 -0.086 0.289 -4.374
H19 2.707 -0.785 -3.364
H20 -0.772 -2.170 -0.273
H21 -1.181 -1.164 1.921

186.4 kJ/mol higher:
atom x y z
C1 -1.044 0.640 3.616
O2 -0.400 1.387 2.676
C3 -0.304 0.739 1.356
C4 0.438 1.465 0.347
C5 0.646 0.836 -0.796
C6 0.234 -0.454 -1.059
C7 0.499 -1.047 -2.404
C8 0.494 -0.364 -3.680
C9 1.593 -0.675 -3.313
C10 -0.451 -1.114 -0.122
C11 -0.702 -0.592 1.132
H12 -2.081 0.448 3.403
H13 -0.573 -0.233 3.929
H14 -1.167 1.358 4.414
H15 0.746 2.399 0.674
H16 1.174 1.371 -1.649
H17 0.084 -2.184 -2.520
H18 -0.154 0.346 -4.427
H19 2.723 -0.767 -3.422
H20 -0.787 -2.174 -0.241
H21 -1.205 -1.175 1.893

**COC(=O)/C=C/[C@@H](O)NC(C)=O**

32.3 kJ/mol higher:
atom x y z
C1 -2.527 4.042 1.359
O2 -1.528 3.080 1.430
C3 -1.266 2.365 0.339
O4 -1.795 2.654 -0.731
C5 -0.200 1.364 0.614
C6 0.265 0.629 -0.408
C7 1.268 -0.447 -0.250
O8 1.624 -0.557 1.097
N9 0.730 -1.694 -0.816
C10 1.548 -2.774 -0.776
C11 0.902 -4.118 -1.206
O12 2.706 -2.736 -0.440
H13 -2.627 4.535 2.326
H14 -2.188 4.786 0.646
H15 -3.488 3.639 1.039
H16 0.167 1.239 1.595
H17 -0.164 0.748 -1.403
H18 2.121 -0.261 -0.893
H19 2.379 -1.226 1.067
H20 -0.301 -1.850 -0.832
H21 0.646 -4.686 -0.309
H22 1.590 -4.709 -1.776
H23 -0.009 -3.952 -1.788

Relaxed:
atom x y z
C1 -2.524 4.057 1.351
O2 -1.524 3.043 1.493
C3 -1.235 2.385 0.360
O4 -1.762 2.617 -0.701
C5 -0.201 1.355 0.603
C6 0.232 0.600 -0.404
C7 1.265 -0.466 -0.254
O8 1.648 -0.579 1.089
N9 0.732 -1.710 -0.781
C10 1.538 -2.807 -0.789
C11 0.898 -4.104 -1.206
O12 2.713 -2.727 -0.463
H13 -2.610 4.518 2.327
H14 -2.218 4.786 0.605
H15 -3.469 3.614 1.049
H16 0.184 1.239 1.604
H17 -0.172 0.753 -1.398
H18 2.138 -0.223 -0.865
H19 2.372 -1.216 1.093
H20 -0.264 -1.833 -0.826
H21 0.654 -4.675 -0.312
H22 1.617 -4.674 -1.786
H23 -0.008 -3.952 -1.787

**C[S@@](=O)CC(=O)C(=O)Cc1ccncc1**

Relaxed:
atom x y z
C1 0.832 2.471 -3.126
S2 -0.620 1.503 -2.720
O3 -0.123 0.222 -2.149
C4 -1.151 2.492 -1.277
C5 -0.202 2.132 -0.164
O6 0.771 2.790 0.123
C7 -0.521 0.827 0.566
O8 -1.677 0.540 0.758
C9 0.670 0.021 1.025
C10 0.302 -1.385 1.387
C11 -0.088 -2.284 0.399
C12 -0.423 -3.579 0.766
N13 -0.396 -4.029 2.025
C14 -0.026 -3.157 2.965
C15 0.326 -1.838 2.699
H16 0.517 3.448 -3.492
H17 1.342 1.924 -3.915
H18 1.472 2.568 -2.251
H19 -2.161 2.168 -1.041
H20 -1.107 3.550 -1.522
H21 1.401 0.040 0.215
H22 1.120 0.552 1.866
H23 -0.136 -1.974 -0.637
H24 -0.728 -4.295 0.015
H25 -0.010 -3.529 3.981
H26 0.618 -1.182 3.508

100.4 kJ/mol higher:
atom x y z
C1 0.832 2.471 -3.126
S2 -0.620 1.503 -2.720
O3 -0.123 0.222 -2.149
C4 -1.151 2.492 -1.277
C5 -0.202 2.132 -0.164
O6 0.771 2.790 0.123
C7 -0.521 0.827 0.566
O8 -1.677 0.540 0.758
C9 0.670 0.021 1.025
C10 0.302 -1.385 1.387
C11 -0.088 -2.284 0.399
C12 -0.423 -3.579 0.766
N13 -0.396 -4.029 2.025
C14 -0.026 -3.157 2.965
C15 0.326 -1.838 2.699
H16 0.517 3.448 -3.492
H17 1.342 1.924 -3.915
H18 1.472 2.568 -2.251
H19 -2.161 2.168 -1.041
H20 -1.107 3.550 -1.522
H21 1.401 0.040 0.215
H22 1.120 0.552 1.866
H23 -0.151 -1.881 -0.948
H24 -0.728 -4.295 0.015
H25 -0.010 -3.529 3.981
H26 0.618 -1.182 3.508

**COC(C[SiH3])(CC(C)=O)OC**

948.1 kJ/mol higher:
atom x y z
C1 -2.358 0.644 -0.044
O2 -1.252 1.033 -0.466
C3 -0.192 0.255 -0.072
C4 1.007 0.829 -0.698
Si5 1.144 1.819 -2.491
C6 0.007 -1.278 -0.405
C7 1.098 -2.049 -0.127
C8 0.630 -2.815 1.088
O9 2.007 -2.035 -0.630
O10 -0.007 0.043 1.356
C11 -0.035 1.247 2.020
H12 -2.748 -0.287 -0.633
H13 -3.030 1.535 -0.283
H14 -2.293 0.253 0.973
H15 1.281 2.095 0.051
H16 1.977 0.499 -0.362
H17 0.404 0.666 -3.170
H18 0.042 2.691 -2.547
H19 2.439 2.067 -2.878
H20 -1.245 -1.604 -0.404
H21 -0.345 -1.105 -1.661
H22 0.148 -2.376 1.772
H23 0.023 -3.621 0.723
H24 1.476 -3.382 1.332
H25 0.838 1.725 2.170
H26 -0.723 1.966 1.780
H27 -0.385 1.107 3.086

Relaxed:
atom x y z
C1 -2.482 0.624 -0.110
O2 -1.190 1.094 -0.454
C3 -0.098 0.302 -0.031
C4 1.131 1.053 -0.521
Si5 1.042 1.597 -2.317
C6 -0.193 -1.124 -0.587
C7 0.958 -1.997 -0.123
C8 0.686 -2.933 1.022
O9 2.041 -1.936 -0.665
O10 -0.125 0.118 1.371
C11 -0.053 1.301 2.151
H12 -2.801 -0.189 -0.764
H13 -3.155 1.467 -0.244
H14 -2.519 0.290 0.927
H15 1.244 1.963 0.071
H16 2.019 0.441 -0.367
H17 0.517 0.524 -3.185
H18 0.197 2.794 -2.473
H19 2.410 1.930 -2.767
H20 -1.136 -1.555 -0.257
H21 -0.175 -1.077 -1.674
H22 0.285 -2.364 1.860
H23 -0.075 -3.655 0.723
H24 1.595 -3.452 1.306
H25 0.969 1.677 2.213
H26 -0.702 2.079 1.750
H27 -0.389 1.028 3.148

**COC[C@@H](CN)CC(F)(F)F**

Relaxed:
atom x y z
C1 -0.695 1.741 -2.792
O2 -0.001 1.429 -1.607
C3 -0.811 0.697 -0.712
C4 0.006 0.342 0.518
C5 -0.877 -0.369 1.543
N6 -1.279 -1.698 1.078
C7 1.225 -0.470 0.081
C8 2.178 -0.825 1.185
F9 2.503 0.231 1.942
F10 3.319 -1.329 0.701
F11 1.675 -1.756 2.020
H12 -0.014 2.298 -3.430
H13 -1.016 0.832 -3.311
H14 -1.576 2.355 -2.584
H15 -1.183 -0.215 -1.189
H16 -1.678 1.300 -0.415
H17 0.357 1.275 0.966
H18 -0.366 -0.392 2.509
H19 -1.780 0.227 1.677
H20 -2.118 -1.994 1.555
H21 -0.567 -2.377 1.311
H22 0.914 -1.402 -0.391
H23 1.788 0.103 -0.654

40.6 kJ/mol higher:
atom x y z
C1 -0.701 1.735 -2.767
O2 -0.003 1.422 -1.610
C3 -0.840 0.722 -0.708
C4 0.013 0.340 0.544
C5 -0.885 -0.363 1.509
N6 -1.245 -1.693 1.081
C7 1.234 -0.467 0.079
C8 2.174 -0.833 1.182
F9 2.492 0.236 1.966
F10 3.335 -1.372 0.688
F11 1.658 -1.757 2.042
H12 -0.022 2.296 -3.463
H13 -1.029 0.835 -3.324
H14 -1.545 2.338 -2.599
H15 -1.154 -0.210 -1.172
H16 -1.680 1.313 -0.378
H17 0.328 1.306 0.930
H18 -0.331 -0.412 2.513
H19 -1.749 0.232 1.625
H20 -2.112 -2.013 1.572
H21 -0.593 -2.371 1.326
H22 0.943 -1.406 -0.368
H23 1.802 0.118 -0.697